Enthalpies of homolysis (computed, isolated molecules, 298.15 K, from a machine-learned potential, ±0.5 kcal/mol)

**CC(=CCc1ccccc1)C(C)(C)C**

bond: radicals formed | enthalpy of homolysis (kcal/mol)
- C-C: C[C](C)C(C)=CCc1ccccc1 + [CH3] | 74.4
- C-H: CC(=C[CH]c1ccccc1)C(C)(C)C + [H] | 78.8
- C-C: [CH2]C=C(C)C(C)(C)C + [c]1ccccc1 | 86.9
- C-C: [CH]=C(C)C(C)(C)C + [CH2]c1ccccc1 | 87.3
- C-H: [CH2]C(=CCc1ccccc1)C(C)(C)C + [H] | 87.7
- C-C: C[C]=CCc1ccccc1 + C[C](C)C | 92.7
- C-C: [CH3] + CC(C)(C)[C]=CCc1ccccc1 | 95.9
- C-H: [CH2]C(C)(C)C(C)=CCc1ccccc1 + [H] | 101.9
- C-H: CC(=[C]Cc1ccccc1)C(C)(C)C + [H] | 107.2
- C-H: CC(=CCc1c[c]ccc1)C(C)(C)C + [H] | 112.3
- C-H: CC(=CCc1[c]cccc1)C(C)(C)C + [H] | 112.4
- C-H: CC(=CCc1cc[c]cc1)C(C)(C)C + [H] | 112.8

**C=CC=C(C=O)OC(F)(F)F**

- C-O: C=CC=C([O])C=O + F[C](F)F | 71.2
- C-H: C=CC=C([C]=O)OC(F)(F)F + [H] | 92.1
- C-C: C=CC=[C]OC(F)(F)F + [CH]=O | 96.6
- C-H: C=[C]C=C(C=O)OC(F)(F)F + [H] | 97.2
- C-H: C=C[C]=C(C=O)OC(F)(F)F + [H] | 104.7
- C-O: C=CC=[C]C=O + [O]C(F)(F)F | 108.4
- C-H: [CH]=CC=C(C=O)OC(F)(F)F + [H] | 112.9
- C-C: [CH]=C + [CH]=C(C=O)OC(F)(F)F | 119.8
- C-F: C=CC=C(C=O)O[C](F)F + [F] | 126.4

**COc1cc(C)c2c(CO)c(C(=O)OCS(C)(=O)=O)ccc2c1**

- C-O: [CH3] + Cc1cc([O])cc2ccc(C(=O)OCS(C)(=O)=O)c(CO)c12 | 63.4
- C-S: [CH2]OC(=O)c1ccc2cc(OC)cc(C)c2c1CO + C[S](=O)=O | 66.5
- C-S: COc1cc(C)c2c(CO)c(C(=O)OC[S](=O)=O)ccc2c1 + [CH3] | 71.4
- C-H: COc1cc(C)c2c([CH]O)c(C(=O)OCS(C)(=O)=O)ccc2c1 + [H] | 81.4
- C-O: [CH2]c1c(C(=O)OCS(C)(=O)=O)ccc2cc(OC)cc(C)c12 + [OH] | 81.7
- C-O: COc1cc(C)c2c(CO)c(C([O])=O)ccc2c1 + [CH2]S(C)(=O)=O | 87.3
- C-H: [CH2]c1cc(OC)cc2ccc(C(=O)OCS(C)(=O)=O)c(CO)c12 + [H] | 87.6
- C-C: COc1cc(C)c2[c]c(C(=O)OCS(C)(=O)=O)ccc2c1 + [CH2]O | 93.2
- C-C: COc1c[c]c2c(CO)c(C(=O)OCS(C)(=O)=O)ccc2c1 + [CH3] | 95.8
- C-H: [CH2]Oc1cc(C)c2c(CO)c(C(=O)OCS(C)(=O)=O)ccc2c1 + [H] | 97.8
- C-H: COc1cc(C)c2c(CO)c(C(=O)O[CH]S(C)(=O)=O)ccc2c1 + [H] | 98.9
- C-O: COc1cc(C)c2c(CO)c([C]=O)ccc2c1 + CS(=O)(=O)C[O] | 99.5
- C-O: C[O] + Cc1c[c]cc2ccc(C(=O)OCS(C)(=O)=O)c(CO)c12 | 102.3
- C-H: [CH2]S(=O)(=O)COC(=O)c1ccc2cc(OC)cc(C)c2c1CO + [H] | 104.0
- O-H: COc1cc(C)c2c(C[O])c(C(=O)OCS(C)(=O)=O)ccc2c1 + [H] | 107.1
- C-C: COc1cc(C)c2c(CO)[c]ccc2c1 + CS(=O)(=O)CO[C]=O | 107.5
- C-H: COc1[c]c(C)c2c(CO)c(C(=O)OCS(C)(=O)=O)ccc2c1 + [H] | 112.2
- C-H: COc1cc(C)c2c(CO)c(C(=O)OCS(C)(=O)=O)c[c]c2c1 + [H] | 113.2
- C-H: COc1cc(C)c2c(CO)c(C(=O)OCS(C)(=O)=O)[c]cc2c1 + [H] | 113.5
- C-H: COc1[c]c2ccc(C(=O)OCS(C)(=O)=O)c(CO)c2c(C)c1 + [H] | 113.8

**CC(=O)Oc1nc([N+](=O)[O-])cs1**

- C-O: C[C]=O + [O]c1nc([N+](=O)[O-])cs1 | 67.6
- C-N: CC(=O)Oc1n[c]cs1 + O=[N+][O-] | 71.0
- C-C: [CH3] + O=[C]Oc1nc([N+](=O)[O-])cs1 | 95.6
- C-O: CC([O])=O + O=[N+]([O-])c1cs[c]n1 | 98.6
- C-H: [CH2]C(=O)Oc1nc([N+](=O)[O-])cs1 + [H] | 98.8
- C-H: CC(=O)Oc1nc([N+](=O)[O-])[c]s1 + [H] | 118.3

**ONc1[nH]nc2c1CC2**

- N-O: [OH] + [NH]c1[nH]nc2c1CC2 | 42.3
- N-H: O[N]c1[nH]nc2c1CC2 + [H] | 70.9
- O-H: [O]Nc1[nH]nc2c1CC2 + [H] | 71.6
- C-N: [NH]O + [c]1[nH]nc2c1CC2 | 87.8
- N-H: ONC1=C2CCC2=N[N]1 + [H] | 91.6
- C-H: ONc1[nH]nc2c1[CH]C2 + [H] | 94.5
- C-H: ONc1[nH]nc2c1C[CH]2 + [H] | 95.0

**C[Si](C)(C)c1cnn[nH]1**

- C-Si: [CH3] + C[Si](C)c1cnn[nH]1 | 93.6
- C-H: [CH2][Si](C)(C)c1cnn[nH]1 + [H] | 101.6
- N-H: C[Si](C)(C)C1=CN=N[N]1 + [H] | 108.7
- C-Si: C[Si](C)C + [c]1cnn[nH]1 | 115.6
- C-H: C[Si](C)(C)c1[c]nn[nH]1 + [H] | 119.1

**CSC1CCC(=O)C(C(=O)O)C1**

- C-S: C[S] + O=C(O)C1C[CH]CCC1=O | 73.4
- C-S: [CH3] + O=C(O)C1CC([S])CCC1=O | 75.2
- C-C: CSC1C[CH]C(=O)CC1 + O=[C]O | 83.6
- C-H: CSC1CCC(=O)[C](C(=O)O)C1 + [H] | 86.7
- C-H: CSC1C[CH]C(=O)C(C(=O)O)C1 + [H] | 90.6
- C-H: CS[C]1CCC(=O)C(C(=O)O)C1 + [H] | 92.5
- C-H: [CH2]SC1CCC(=O)C(C(=O)O)C1 + [H] | 94.5
- C-H: CSC1[CH]C(C(=O)O)C(=O)CC1 + [H] | 98.1
- C-H: CSC1[CH]CC(=O)C(C(=O)O)C1 + [H] | 98.5
- C-O: CSC1CCC(=O)C([C]=O)C1 + [OH] | 111.1
- O-H: CSC1CCC(=O)C(C([O])=O)C1 + [H] | 111.6